Electron affinities of radicals, calculated (isolated molecules, 298.15 K, ±0.02 eV)

| radical | anion | electron affinity (eV) |
| --- | --- | --- |
| O=C[C]1CCNC1 | O=C[C-]1CCNC1 | 1.612 |
| O=CC1CC[N]C1 | O=CC1CC[N-]C1 | 1.171 |
| NCC[N]C(=O)OCc1ccccc1 | NCC[N-]C(=O)OCc1ccccc1 | 2.965 |
| COCCSS[CH]C(N)=O | COCCSS[CH-]C(N)=O | 2.469 |
| COCCSSCC([NH])=O | COCCSSCC([NH-])=O | 3.324 |